Bond dissociation enthalpies, computed (isolated molecules, 298.15 K, ±0.5 kcal/mol):

C=CC(CF)N=C=O:

bond: radicals formed; bond dissociation enthalpy (kcal/mol)
- C-C: [CH]=C (vinyl radical) + O=C=N[CH]CF; 94.5
- C-C: C=C[CH]N=C=O + [CH2]F; 72.8
- C-F: [CH2]C(C=C)N=C=O + [F] (fluorine atom); 114.1
- C-N: C=C[CH]CF + [N]=C=O; 77.9
- C-H: [CH]=CC(CF)N=C=O + [H] (hydrogen atom); 112.3
- C-H: C=[C]C(CF)N=C=O + [H] (hydrogen atom); 110.4
- C-H: C=C[C](CF)N=C=O + [H] (hydrogen atom); 80.0
- C-H: C=CC([CH]F)N=C=O + [H] (hydrogen atom); 101.1

CC(=O)CC(=N)C(=O)O:

- C-C: [CH3] (methyl radical) + N=C(C[C]=O)C(=O)O; 85.4
- C-C: C[C]=O (acetyl radical) + [CH2]C(=N)C(=O)O; 74.0
- C-C: [CH2]C(C)=O + N=[C]C(=O)O; 86.8
- C-C: CC(=O)C[C]=N + O=[C]O; 89.8
- C-O: CC(=O)CC(=N)[C]=O + [OH] (hydroxyl radical); 111.0
- C-H: [CH2]C(=O)CC(=N)C(=O)O + [H] (hydrogen atom); 95.5
- C-H: CC(=O)[CH]C(=N)C(=O)O + [H] (hydrogen atom); 86.3
- N-H: CC(=O)CC(=[N])C(=O)O + [H] (hydrogen atom); 94.4
- O-H: CC(=O)CC(=N)C([O])=O + [H] (hydrogen atom); 111.7

CC(=O)NN1CCC(C(N)=O)C1:

- C-C: [CH3] (methyl radical) + NC(=O)C1CCN(N[C]=O)C1; 88.4
- C-N: C[C]=O (acetyl radical) + [NH]N1CCC(C(N)=O)C1; 77.0
- N-N: CC([NH])=O + NC(=O)C1CC[N]C1; 70.4
- C-C: CC(=O)NN1C[CH]CC1 + N[C]=O; 86.4
- C-N: CC(=O)NN1CCC([C]=O)C1 + [NH2] (amino radical); 100.5
- C-H: [CH2]C(=O)NN1CCC(C(N)=O)C1 + [H] (hydrogen atom); 98.5
- N-H: CC(=O)[N]N1CCC(C(N)=O)C1 + [H] (hydrogen atom); 82.6
- C-H: CC(=O)NN1[CH]CC(C(N)=O)C1 + [H] (hydrogen atom); 91.9
- C-H: CC(=O)NN1C[CH]C(C(N)=O)C1 + [H] (hydrogen atom); 98.0
- C-H: CC(=O)NN1CC[C](C(N)=O)C1 + [H] (hydrogen atom); 93.0
- N-H: CC(=O)NN1CCC(C([NH])=O)C1 + [H] (hydrogen atom); 114.0
- C-H: CC(=O)NN1[CH]C(C(N)=O)CC1 + [H] (hydrogen atom); 92.1